Calculated bond strengths (isolated molecules, 298.15 K, from a machine-learned potential, ±0.02 eV)

CC(C)(N)CS(C)(=O)=O:

{"bond": "C-C", "radicals_formed": "[CH3] + C[C](N)CS(C)(=O)=O", "bond_dissociation_enthalpy_ev": 3.431}
{"bond": "C-N", "radicals_formed": "C[C](C)CS(C)(=O)=O + [NH2]", "bond_dissociation_enthalpy_ev": 3.653}
{"bond": "C-C", "radicals_formed": "C[C](C)N + [CH2]S(C)(=O)=O", "bond_dissociation_enthalpy_ev": 3.711}
{"bond": "C-S", "radicals_formed": "[CH2]C(C)(C)N + C[S](=O)=O", "bond_dissociation_enthalpy_ev": 3.144}
{"bond": "C-S", "radicals_formed": "CC(C)(N)C[S](=O)=O + [CH3]", "bond_dissociation_enthalpy_ev": 3.108}
{"bond": "C-H", "radicals_formed": "[CH2]C(C)(N)CS(C)(=O)=O + [H]", "bond_dissociation_enthalpy_ev": 4.435}
{"bond": "N-H", "radicals_formed": "CC(C)([NH])CS(C)(=O)=O + [H]", "bond_dissociation_enthalpy_ev": 4.409}
{"bond": "C-H", "radicals_formed": "CC(C)(N)[CH]S(C)(=O)=O + [H]", "bond_dissociation_enthalpy_ev": 4.339}
{"bond": "C-H", "radicals_formed": "[CH2]S(=O)(=O)CC(C)(C)N + [H]", "bond_dissociation_enthalpy_ev": 4.527}

CC(C)(N)C[N+](=O)[O-]:

{"bond": "C-C", "radicals_formed": "[CH3] + C[C](N)C[N+](=O)[O-]", "bond_dissociation_enthalpy_ev": 3.496}
{"bond": "C-N", "radicals_formed": "C[C](C)C[N+](=O)[O-] + [NH2]", "bond_dissociation_enthalpy_ev": 3.687}
{"bond": "C-C", "radicals_formed": "C[C](C)N + [CH2][N+](=O)[O-]", "bond_dissociation_enthalpy_ev": 3.623}
{"bond": "C-H", "radicals_formed": "[CH2]C(C)(N)C[N+](=O)[O-] + [H]", "bond_dissociation_enthalpy_ev": 4.465}
{"bond": "N-H", "radicals_formed": "CC(C)([NH])C[N+](=O)[O-] + [H]", "bond_dissociation_enthalpy_ev": 4.421}
{"bond": "C-H", "radicals_formed": "CC(C)(N)[CH][N+](=O)[O-] + [H]", "bond_dissociation_enthalpy_ev": 4.231}
{"bond": "C-N", "radicals_formed": "[CH2]C(C)(C)N + O=[N+][O-]", "bond_dissociation_enthalpy_ev": 2.702}

CC(C)(O)CBr:

{"bond": "C-C", "radicals_formed": "[CH3] + C[C](O)CBr", "bond_dissociation_enthalpy_ev": 3.539}
{"bond": "C-O", "radicals_formed": "C[C](C)CBr + [OH]", "bond_dissociation_enthalpy_ev": 4.007}
{"bond": "C-C", "radicals_formed": "C[C](C)O + [CH2]Br", "bond_dissociation_enthalpy_ev": 3.782}
{"bond": "C-Br", "radicals_formed": "[CH2]C(C)(C)O + [Br]", "bond_dissociation_enthalpy_ev": 3.169}
{"bond": "C-H", "radicals_formed": "[CH2]C(C)(O)CBr + [H]", "bond_dissociation_enthalpy_ev": 4.461}
{"bond": "O-H", "radicals_formed": "CC(C)([O])CBr + [H]", "bond_dissociation_enthalpy_ev": 4.687}
{"bond": "C-H", "radicals_formed": "CC(C)(O)[CH]Br + [H]", "bond_dissociation_enthalpy_ev": 4.360}

CC(C)(O)CC#N:

{"bond": "C-C", "radicals_formed": "[CH3] + C[C](O)CC#N", "bond_dissociation_enthalpy_ev": 3.808}
{"bond": "C-O", "radicals_formed": "C[C](C)CC#N + [OH]", "bond_dissociation_enthalpy_ev": 4.225}
{"bond": "C-C", "radicals_formed": "C[C](C)O + [CH2]C#N", "bond_dissociation_enthalpy_ev": 3.497}
{"bond": "C-C", "radicals_formed": "[CH2]C(C)(C)O + [C]#N", "bond_dissociation_enthalpy_ev": 5.329}
{"bond": "C-H", "radicals_formed": "[CH2]C(C)(O)CC#N + [H]", "bond_dissociation_enthalpy_ev": 4.487}
{"bond": "O-H", "radicals_formed": "CC(C)([O])CC#N + [H]", "bond_dissociation_enthalpy_ev": 4.663}
{"bond": "C-H", "radicals_formed": "CC(C)(O)[CH]C#N + [H]", "bond_dissociation_enthalpy_ev": 4.137}